## Computed effects of one substituent (gas phase, 298.15 K, ±0.02 eV)

### Bond dissociation enthalpy

substituent: molecule | product | bond dissociation enthalpy (eV)
dihydroxyboryl: CS(=O)c1ccc(B(O)O)cc1 | CS(=O)c1c[c]c(B(O)O)cc1 + [H] | 4.779
cyclopropyl: CS(=O)c1ccc(C2CC2)cc1 | CS(=O)c1c[c]c(C2CC2)cc1 + [H] | 4.867
aminomethyl: CS(=O)c1ccc(CN)cc1 | CS(=O)c1c[c]c(CN)cc1 + [H] | 4.876
benzyl: CS(=O)c1ccc(Cc2ccccc2)cc1 | CS(=O)c1c[c]c(Cc2ccccc2)cc1 + [H] | 4.883
methoxymethyl: COCc1ccc(S(C)=O)cc1 | COCc1[c]cc(S(C)=O)cc1 + [H] | 4.885
H: methylsulfinylbenzene, CS(=O)c1ccccc1 | CS(=O)c1c[c]ccc1 + [H] | 4.886
cyano: CS(=O)c1ccc(C#N)cc1 | CS(=O)c1c[c]c(C#N)cc1 + [H] | 4.965

substituent: molecule, product, bond dissociation enthalpy (eV)
bromo: O=C=C(Br)CCO, O=C=C(Br)[CH]CO + [H], 3.855
H: O=C=CCCO, O=C=C[CH]CO + [H], 3.880
methyl: CC(=C=O)CCO, CC(=C=O)[CH]CO + [H], 3.887
ethynyl: C#CC(=C=O)CCO, C#CC(=C=O)[CH]CO + [H], 3.970
fluoromethyl: O=C=C(CF)CCO, O=C=C([CH]CO)CF + [H], 3.987
carbamoyl: NC(=O)C(=C=O)CCO, NC(=O)C(=C=O)[CH]CO + [H], 3.996

### Proton affinity

substituent: molecule, product, proton affinity (eV)
H: CC(O)CF, CC([OH2+])CF, 8.033
methyl: CCC(O)CF, CCC([OH2+])CF, 8.113
ethyl: CCCC(O)CF, CCCC([OH2+])CF, 8.148
hydroxy: OCC(O)CF, OCC([OH2+])CF, 8.249
vinyl: C=CCC(O)CF, C=CCC([OH2+])CF, 8.309
tert-butyl: CC(C)(C)CC(O)CF, CC(C)(C)CC([OH2+])CF, 8.330
phenyl: OC(CF)Cc1ccccc1, [OH2+]C(CF)Cc1ccccc1, 8.417
formyl: O=CCC(O)CF, O=CCC([OH2+])CF, 8.454
propargyl: C#CCCC(O)CF, C#CCCC([OH2+])CF, 8.482
4-methoxyphenyl: COc1ccc(CC(O)CF)cc1, COc1ccc(CC([OH2+])CF)cc1, 8.530
benzyl: OC(CF)CCc1ccccc1, [OH2+]C(CF)CCc1ccccc1, 8.615
hydroxymethyl: OCCC(O)CF, OCCC([OH2+])CF, 8.805